## Conformers of CC(=O)OCNC(=O)CP(C)C, computed (isolated molecules, atoms numbered as in the SMILES, hydrogens last, from a machine-learned potential, ±0.1 kcal/mol)

| conformer | shape | ΔE (kcal/mol) |
| --- | --- | --- |
| 1 | C1-C2-O4-C5 179°; C2-O4-C5-N6 -67°; O4-C5-N6-C7 -86°; C5-N6-C7-O8 -10°; N6-C7-C9-P10 -102° | 0.00 |
| 2 | C1-C2-O4-C5 -180°; C2-O4-C5-N6 -68°; O4-C5-N6-C7 -92°; C5-N6-C7-O8 -6°; N6-C7-C9-P10 102° | 1.14 |
| 3 | C1-C2-O4-C5 -179°; C2-O4-C5-N6 -68°; O4-C5-N6-C7 -95°; C5-N6-C7-O8 -3°; N6-C7-C9-P10 90° | 1.61 |
| 4 | C1-C2-O4-C5 180°; C2-O4-C5-N6 -68°; O4-C5-N6-C7 -88°; C5-N6-C7-O8 -10°; N6-C7-C9-P10 -106° | 2.32 |
| 5 | C1-C2-O4-C5 -180°; C2-O4-C5-N6 -68°; O4-C5-N6-C7 -88°; C5-N6-C7-O8 -7°; N6-C7-C9-P10 -92° | 2.36 |